**Geometry and vibrations, calculated (gas phase, Å, at the energy minimum)**

**Nc1ccc(C[P@@H]c2cccs2)cc1, C11H12NPS**

26
Nc1ccc(C[P@@H]c2cccs2)cc1
H -1.4489 1.2941 2.6333
C -0.9748 1.3217 1.6506
H -1.1337 0.7012 -0.9915
H -1.5115 2.0396 1.0315
H -1.0569 -1.5176 -2.0447
H 2.6280 0.4257 -0.0007
H -1.0840 -4.6040 -0.2032
C -1.0484 -0.1807 -0.3686
H -1.2133 -3.9000 -1.6984
S 0.6917 3.3247 -0.8514
N -0.7819 -3.8448 -0.7908
C -0.9802 -0.0375 1.0170
H 0.4804 3.2530 2.1897
C -0.8531 -1.1943 1.7857
C -0.8091 -2.4507 1.1975
C 2.1435 1.2662 -0.4752
C -1.0049 -1.4329 -0.9667
C 1.5564 2.7049 -2.1910
H -0.7875 -1.1129 2.8636
C 1.3043 2.1121 0.2064
C -0.8869 -2.5855 -0.1895
P 0.7804 1.8961 1.9222
H 1.5007 3.1910 -3.1506
H 2.9111 1.0618 -2.5431
C 2.2888 1.6029 -1.8475
H -0.7103 -3.3339 1.8154

Vibrational wavenumbers, cm⁻¹: 22, 39, 44, 80, 100, 169, 216, 262, 265, 319, 361, 402, 409, 416, 470, 493, 527, 578, 640, 642, 652, 668, 716, 733, 755, 757, 824, 827, 841, 850, 857, 863, 880, 918, 924, 953, 969, 1027, 1034, 1075, 1083, 1104, 1134, 1148, 1199, 1210, 1252, 1257, 1303, 1337, 1358, 1369, 1451, 1465, 1472, 1547, 1557, 1633, 1657, 1674, 2386, 3045, 3105, 3164, 3165, 3179, 3182, 3209, 3224, 3249, 3565, 3666
Zero-point energy: 532 kJ/mol
Entropy at 298.15 K (vibrations below 60 cm^-1 counted as 60): 484.0 J/(mol K)
Rotational constants (GHz): 0.931, 0.366, 0.299

**CS(=O)(=O)c1ccc(Cl)cc1N, C7H8ClNO2S**

20
CS(=O)(=O)c1ccc(Cl)cc1N
H 2.0140 -2.8237 1.1852
H -2.1970 0.4627 -2.7519
H 2.2667 -1.1068 0.7477
O -0.7982 -2.7862 0.5767
H 0.1035 3.0619 -0.2454
N 0.9185 1.2049 1.4560
C -1.5651 0.5959 -1.8881
C 0.0785 1.0002 0.3799
H -1.5973 -1.4606 -1.2676
C -1.0605 1.8529 -1.5685
O 0.0048 -1.3025 2.4000
Cl -1.4552 3.1985 -2.5783
H 0.7713 0.5754 2.2323
S 0.0043 -1.6835 1.0111
C 1.6794 -2.0018 0.5559
C -1.2292 -0.4650 -1.0654
C -0.4151 -0.2750 0.0491
C -0.2583 2.0667 -0.4628
H 1.0253 2.1669 1.7274
H 1.7095 -2.2809 -0.4932

Vibrational wavenumbers, cm⁻¹: 67, 77, 166, 186, 210, 233, 261, 279, 306, 341, 375, 441, 463, 468, 499, 524, 558, 602, 606, 662, 718, 726, 790, 825, 868, 930, 977, 982, 984, 1070, 1120, 1132, 1165, 1180, 1280, 1309, 1344, 1353, 1364, 1455, 1464, 1467, 1515, 1611, 1640, 1669, 3056, 3162, 3174, 3195, 3208, 3228, 3529, 3662
Zero-point energy: 386 kJ/mol
Entropy at 298.15 K (vibrations below 60 cm^-1 counted as 60): 437.1 J/(mol K)
Rotational constants (GHz): 1.758, 0.402, 0.354

**C[C@@H](Cc1ccccc1)OC(=O)CC=O, C12H14O3**

29
C[C@@H](Cc1ccccc1)OC(=O)CC=O
H 0.7704 1.0846 -3.8966
O 1.3148 0.3281 3.6203
C 0.1839 -1.6355 0.5042
C 0.6822 0.9468 2.8031
C -0.4969 -2.0170 1.6567
H 1.2656 -1.6808 0.4779
C 0.4950 1.6444 0.4366
H 1.4088 2.3990 -2.9022
H 2.3529 1.3957 1.5345
H 1.3359 2.7823 1.9955
H -0.3180 -0.9248 -2.7378
H -3.6662 -1.4634 0.6015
H -0.4182 0.9864 2.8269
H -2.4164 -2.2462 2.5905
H 0.0576 -2.3484 2.5234
H 1.2098 -1.1743 -1.8958
C 1.3332 1.7351 1.6843
C 1.2743 1.3210 -2.9605
O -0.6612 1.9787 0.3963
C -1.8852 -1.9549 1.6955
C -1.9020 -1.1315 -0.5690
H -0.5049 1.3368 -1.7378
O 1.1912 1.1319 -0.5889
C -2.5867 -1.5145 0.5775
H 2.2548 0.8464 -2.9648
C 0.2350 -0.6875 -1.8269
C -0.5093 -1.1844 -0.6184
C 0.4527 0.8227 -1.7950
H -2.4532 -0.7765 -1.4308

Vibrational wavenumbers, cm⁻¹: 29, 40, 52, 62, 82, 109, 111, 186, 225, 235, 260, 278, 343, 404, 412, 442, 450, 477, 516, 601, 619, 628, 713, 740, 763, 793, 829, 849, 861, 914, 920, 938, 985, 989, 1007, 1019, 1043, 1050, 1054, 1076, 1106, 1138, 1160, 1172, 1174, 1200, 1231, 1239, 1248, 1323, 1336, 1340, 1363, 1390, 1400, 1413, 1422, 1455, 1481, 1489, 1497, 1506, 1534, 1632, 1654, 1774, 1795, 2978, 3040, 3047, 3058, 3087, 3104, 3130, 3135, 3157, 3169, 3171, 3186, 3197, 3207
Zero-point energy: 624 kJ/mol
Entropy at 298.15 K (vibrations below 60 cm^-1 counted as 60): 509.3 J/(mol K)
Rotational constants (GHz): 0.699, 0.605, 0.395

**CC(=O)N1CC[C@@H](c2ccccc2)CC1=O, C13H15NO2**

31
CC(=O)N1CC[C@@H](c2ccccc2)CC1=O
O 1.3713 -0.6178 2.8176
H 0.7565 -0.7862 -1.4112
H -1.3302 -1.7048 -1.5058
C -0.1814 -0.3781 1.0533
C -2.0904 -0.9408 -1.4032
H 5.1106 -0.6839 2.4654
H -0.3886 1.5548 0.1549
H 3.5821 -1.6152 2.5661
H 2.8712 0.4094 -1.1298
H 3.6963 -0.0672 3.3583
C 3.6102 0.0775 1.2306
H -4.8318 1.7485 -1.0519
C 4.0267 -0.6275 2.4879
C -0.4273 0.5078 -0.1626
C -4.0667 0.9920 -1.1548
O 4.4175 0.6450 0.5267
C 2.0305 0.6816 -0.4994
C -3.3572 -1.1697 -1.9265
H 2.0666 1.7665 -0.3795
C 1.2078 -0.3144 1.6550
H -5.3367 -0.3833 -2.2060
C -4.3508 -0.2038 -1.8020
H -3.5690 -2.1023 -2.4302
C -1.7926 0.2583 -0.7525
H -0.3381 -1.4236 0.7710
C 0.7199 0.2693 -1.1314
N 2.2585 0.0550 0.8156
H 0.5835 0.8450 -2.0469
C -2.7950 1.2190 -0.6368
H -0.8751 -0.1653 1.8640
H -2.5780 2.1540 -0.1360

Vibrational wavenumbers, cm⁻¹: 26, 26, 66, 72, 94, 149, 213, 231, 247, 253, 293, 308, 401, 410, 420, 458, 486, 521, 568, 605, 611, 628, 638, 671, 692, 712, 776, 814, 858, 893, 924, 928, 944, 976, 988, 1007, 1018, 1034, 1044, 1052, 1067, 1089, 1112, 1146, 1173, 1179, 1189, 1202, 1229, 1257, 1276, 1298, 1305, 1322, 1334, 1349, 1360, 1378, 1412, 1415, 1432, 1461, 1466, 1484, 1489, 1494, 1526, 1534, 1633, 1654, 1755, 1756, 3019, 3037, 3041, 3047, 3072, 3098, 3119, 3135, 3155, 3170, 3171, 3172, 3188, 3197, 3209
Zero-point energy: 680 kJ/mol
Entropy at 298.15 K (vibrations below 60 cm^-1 counted as 60): 497.4 J/(mol K)
Rotational constants (GHz): 1.593, 0.240, 0.228

**CC(=O)NCCOc1cnnc(C(=O)Oc2nnoc2N(C)C)c1, C13H16N6O5**

40
CC(=O)NCCOc1cnnc(C(=O)Oc2nnoc2N(C)C)c1
C 4.4032 -0.7143 -2.5128
H 4.6916 -3.5348 -2.5287
C 4.0933 -1.7835 -0.3847
H -5.2883 -0.8922 3.7533
N 4.8512 -1.6271 -1.6170
C 3.5439 0.3540 -2.4269
H 5.9948 -3.3285 -1.3408
H 3.8865 -0.8143 0.0590
C -3.1995 1.6165 0.4322
N 4.2608 0.4026 -4.4538
H -0.4467 2.0149 3.2829
H -1.0272 0.9904 -0.8597
O -2.2712 1.8019 1.5053
N 1.7502 1.1425 1.0429
H -2.9665 2.3112 -0.3777
C -0.0799 1.7125 2.3115
H -4.6908 1.1192 2.9626
O -5.5650 -0.6116 0.4999
H 6.1385 -2.5987 -2.9450
C -5.7188 -1.2218 2.8102
C 1.5498 0.5410 -1.2811
C 0.9367 0.9904 0.0070
H -6.8001 -1.2792 2.9200
N 3.5187 0.9768 -3.6262
H 3.1499 -2.3133 -0.5531
C 5.4479 -2.8436 -2.1452
C -0.9796 1.5566 1.2435
H -5.3525 -2.2144 2.5661
O 2.8733 0.8295 -1.3317
O 0.9356 -0.0104 -2.1490
H 4.6973 -2.3595 0.3113
H -4.6065 2.8957 1.4155
C -4.5751 1.8937 0.9920
N -4.9575 0.9452 2.0121
O 4.8731 -0.7426 -3.7530
C -5.4032 -0.2943 1.6653
H -5.2963 1.8296 0.1798
H -3.1434 0.5917 0.0627
C -0.4493 1.1651 0.0339
N 1.2211 1.5034 2.2171

Vibrational wavenumbers, cm⁻¹: 9, 17, 25, 27, 37, 46, 48, 52, 71, 85, 115, 137, 147, 161, 171, 188, 199, 205, 235, 246, 284, 299, 325, 352, 381, 398, 410, 418, 423, 437, 478, 504, 509, 570, 608, 622, 628, 648, 654, 666, 697, 715, 741, 759, 795, 832, 867, 904, 923, 939, 953, 959, 987, 1001, 1012, 1022, 1060, 1084, 1085, 1090, 1132, 1134, 1146, 1159, 1175, 1186, 1227, 1236, 1262, 1273, 1285, 1312, 1328, 1333, 1356, 1402, 1409, 1418, 1431, 1434, 1452, 1455, 1468, 1473, 1479, 1495, 1496, 1501, 1510, 1515, 1516, 1538, 1552, 1595, 1633, 1687, 1749, 1812, 3004, 3014, 3037, 3059, 3077, 3102, 3112, 3113, 3137, 3138, 3159, 3161, 3166, 3197, 3233, 3672
Zero-point energy: 803 kJ/mol
Entropy at 298.15 K (vibrations below 60 cm^-1 counted as 60): 694.6 J/(mol K)
Rotational constants (GHz): 0.499, 0.082, 0.081

**FCCc1ccc(Cl)cc1, C8H8ClF**

18
FCCc1ccc(Cl)cc1
C -1.9175 -0.7841 0.8320
Cl -3.6946 0.9126 1.9512
H -2.6935 -1.5305 0.9130
C -2.1534 0.5106 1.2725
H 1.9091 -1.5355 -0.2197
H 0.8886 -0.8570 -2.3822
C 0.3369 -0.1432 0.2077
C 1.6685 -0.4880 -0.4002
C 1.6475 -0.2443 -1.8953
C -0.6728 -1.1002 0.3007
C 0.0688 1.1507 0.6525
H -0.4822 -2.1116 -0.0344
H 2.4589 0.1164 0.0444
C -1.1698 1.4859 1.1862
H 0.8415 1.9065 0.5938
H -1.3711 2.4862 1.5397
F 2.8778 -0.5792 -2.4410
H 1.4571 0.8048 -2.1210

Vibrational wavenumbers, cm⁻¹: 36, 65, 102, 175, 255, 302, 353, 375, 415, 448, 526, 644, 681, 733, 797, 827, 843, 852, 962, 982, 1036, 1052, 1063, 1085, 1121, 1127, 1197, 1231, 1232, 1308, 1316, 1321, 1341, 1426, 1438, 1501, 1526, 1532, 1622, 1648, 3052, 3062, 3098, 3123, 3177, 3178, 3212, 3213
Zero-point energy: 369 kJ/mol
Entropy at 298.15 K (vibrations below 60 cm^-1 counted as 60): 403.1 J/(mol K)
Rotational constants (GHz): 4.211, 0.435, 0.413